Conformers of C/C(=C\CC(=O)O)OC(F)(F)F (computed, gas phase, atoms numbered as in the SMILES, hydrogens last, from a machine-learned potential, ±0.1 kcal/mol)

conformer: shape, relative energy (kcal/mol)
1: C2-C3-C4-C5 132°; C3-C4-C5-O6 7°; C4-C5-O7-H19 -179°; C1-C2-O8-C9 178°; C2-O8-C9-F10 -179°, 0.00
2: C2-C3-C4-C5 134°; C3-C4-C5-O6 7°; C4-C5-O7-H19 -179°; C1-C2-O8-C9 59°; C2-O8-C9-F10 44°, 0.23
3: C2-C3-C4-C5 140°; C3-C4-C5-O6 10°; C4-C5-O7-H19 -178°; C1-C2-O8-C9 64°; C2-O8-C9-F10 -74°, 0.27
4: C2-C3-C4-C5 133°; C3-C4-C5-O6 11°; C4-C5-O7-H19 -178°; C1-C2-O8-C9 -56°; C2-O8-C9-F10 77°, 0.31
5: C2-C3-C4-C5 92°; C3-C4-C5-O6 -107°; C4-C5-O7-H19 -177°; C1-C2-O8-C9 -54°; C2-O8-C9-F10 77°, 0.38